Calculated conformers (gas phase, atoms numbered as in the SMILES, hydrogens last, ±0.4 kJ/mol)

C[C@@H](CCN)CS(C)(=O)=O

conformer,shape,energy above the lowest (kJ/mol)
1,C1-C2-C3-C4 -156°; C2-C3-C4-N5 -60°; C3-C4-N5-H19 80°; C1-C2-C6-S7 98°; C2-C6-S7-C8 -180°; hydrogen bond N5-H···O10 2.25 Å,0.00
2,C1-C2-C3-C4 -155°; C2-C3-C4-N5 -66°; C3-C4-N5-H19 -70°; C1-C2-C6-S7 85°; C2-C6-S7-C8 73°,5.31
3,C1-C2-C3-C4 174°; C2-C3-C4-N5 49°; C3-C4-N5-H19 175°; C1-C2-C6-S7 58°; C2-C6-S7-C8 160°,5.90
4,C1-C2-C3-C4 -65°; C2-C3-C4-N5 -61°; C3-C4-N5-H19 -70°; C1-C2-C6-S7 65°; C2-C6-S7-C8 51°,6.97
5,C1-C2-C3-C4 -67°; C2-C3-C4-N5 -178°; C3-C4-N5-H19 -179°; C1-C2-C6-S7 158°; C2-C6-S7-C8 -174°,7.19

CC(=O)N[C@@H]1COC(=O)[C@H]1[Si](C)(C)C

conformer,shape,energy above the lowest (kJ/mol)
1,C1-C2-N4-C5 178°; C2-N4-C5-C6 -74°; C8-C10-Si11-C12 179°,0.00
2,C1-C2-N4-C5 -173°; C2-N4-C5-C6 -172°; C8-C10-Si11-C12 61°,1.09
3,C1-C2-N4-C5 -174°; C2-N4-C5-C6 -75°; C8-C10-Si11-C12 -72°,6.19
4,C1-C2-N4-C5 175°; C2-N4-C5-C6 65°; C8-C10-Si11-C12 -72°,9.47
5,C1-C2-N4-C5 173°; C2-N4-C5-C6 66°; C8-C10-Si11-C12 -73°,9.57

CSC[C@@H](/C=N\O)N(C(=O)c1cccc(Cl)c1C#N)c1nn[nH]n1

conformer,shape,energy above the lowest (kJ/mol)
1,C1-S2-C3-C4 -68°; S2-C3-C4-C5 -178°; C3-C4-C5-N6 -174°; C5-N6-O7-H32 -176°; C3-C4-N8-C9 109°,0.00
2,C1-S2-C3-C4 -89°; S2-C3-C4-C5 70°; C3-C4-C5-N6 -164°; C5-N6-O7-H32 179°; C3-C4-N8-C9 -68°,7.44
3,C1-S2-C3-C4 157°; S2-C3-C4-C5 169°; C3-C4-C5-N6 -170°; C5-N6-O7-H32 177°; C3-C4-N8-C9 100°,10.84
4,C1-S2-C3-C4 -75°; S2-C3-C4-C5 169°; C3-C4-C5-N6 -78°; C5-N6-O7-H32 -176°; C3-C4-N8-C9 91°,13.31
5,C1-S2-C3-C4 -180°; S2-C3-C4-C5 62°; C3-C4-C5-N6 -169°; C5-N6-O7-H32 -165°; C3-C4-N8-C9 101°,22.08